**Tautomeric equilibria (computed, gas phase, 298.15 K, ±0.3 kcal/mol)**

tautomer A: tautomer B; ΔH (A to B) (kcal/mol); ΔG (A to B) (kcal/mol); B at equilibrium (%)
N=C(O)CC=C=O: NC(=O)CC=C=O; -11.6; -12.4; >99
NC(=O)CC#CO: NC(=O)CC=C=O; -27.9; -27.8; >99
N=C(O)CC#CO: NC(=O)CC=C=O; -39.6; -39.8; >99
NC(O)=CC=C=O: NC(=O)CC=C=O; -19.5; -20.3; >99
OC1=C(Br)CO1: O=C1OCC1Br; -32.1; -31.5; >99